Computed enthalpies of isomers of C19H24N2O (gas phase, 298.15 K, from a machine-learned potential, ±0.014 eV):

isomer                                           ΔH relative to the lowest isomer listed (eV)
c1cnc2c(CO[C@@H]3CNC[C@H]4CCCC[C@H]43)cccc2c1    0.326
c1cnc2c(CO[C@@H]3CNC[C@@H]4CCCC[C@@H]43)cccc2c1  0.133
c1cnc2c(CO[C@@H]3CNC[C@@H]4CCCC[C@H]43)cccc2c1   0.084
c1cnc2c(CO[C@@H]3CNC[C@H]4CCCC[C@@H]43)cccc2c1   0.000